## Geometry, calculated (gas phase, Å, at the energy minimum)

24
C8H15Cl
C -0.1452 1.5932 0.2487
H 0.4757 1.6080 1.1455
H -1.4205 0.1300 2.1712
C -0.8698 0.2602 0.0734
H 1.4165 -0.3315 1.7351
H -2.4556 -0.8167 1.0982
C 1.1004 -1.1914 1.1601
H -2.2799 1.1061 -1.3374
C -1.5887 0.2640 -1.2761
C 2.3584 -0.0869 -0.7976
C 0.0191 -0.9750 0.1404
H -0.5694 -1.8674 -0.0452
H -2.6201 0.9411 1.1561
H -0.8742 0.3437 -2.0945
Cl 2.0513 0.3410 -2.5162
C -1.9036 0.1196 1.1934
H -2.1634 -0.6539 -1.4097
H 0.4684 1.8358 -0.6172
H 1.1473 -2.1302 1.6904
H 2.2628 0.8301 -0.2292
C 1.4448 -1.1634 -0.3122
H 3.3916 -0.4203 -0.7595
H -0.8859 2.3867 0.3552
H 1.6399 -2.1227 -0.7729

Structure: CC(C)(C)[C@@H]1C[C@@H]1CCl

24
C8H15Cl
H -2.6413 0.9113 0.5699
C -1.5804 1.0510 0.3602
H 2.4607 0.6805 1.0571
H -1.1896 1.7495 1.1001
H -1.3126 -0.8182 -1.6400
C 1.2319 0.7674 -0.8020
H 0.5752 1.4944 -1.2590
C -1.0766 -0.9079 1.8069
H -1.0060 -2.2096 -0.6018
H 3.0108 -0.3750 -1.1247
H -2.5431 -1.3476 -0.4819
H 0.9999 1.7581 1.1714
Cl 1.7691 -0.5676 -3.1073
H -0.6583 -0.2606 2.5788
H -1.4994 1.5075 -0.6261
H 2.9565 1.1452 -2.0356
C -0.8721 -0.2995 0.4200
H -2.1384 -1.0470 2.0152
C 2.3641 0.3153 -1.6608
C -1.4707 -1.2234 -0.6400
H -0.5878 -1.8806 1.8792
C 0.6221 -0.1983 0.1652
H 1.1076 -1.1695 0.1752
C 1.4780 0.9246 0.6799

Structure: CC(C)(C)[C@@H]1C[C@H]1CCl